# Computed conformers (isolated molecules, atoms numbered as in the SMILES, hydrogens last, ±0.4 kJ/mol)

## ONC1CCCC1

conformer: shape | ΔE (kJ/mol)
- 1: H8-O1-N2-C3 -126°; O1-N2-C3-C4 78° | 0.0
- 2: H8-O1-N2-C3 123°; O1-N2-C3-C4 169° | 4.0
- 3: H8-O1-N2-C3 -127°; O1-N2-C3-C4 -48° | 4.2
- 4: H8-O1-N2-C3 -124°; O1-N2-C3-C4 -169° | 5.5

## CC(C)(B(O)O)[C@@H]1CCC[C@@H](C(=O)NCc2nnns2)CN1

- 1: C1-C2-B4-O5 158°; C2-B4-O5-H29 -3°; C2-B4-O6-H30 -177°; C1-C2-C7-C8 -62°; C10-C11-C12-O13 -78°; hydrogen bond O5-H···N22 1.92 Å | 0.0
- 2: C1-C2-B4-O5 -172°; C2-B4-O5-H29 -178°; C2-B4-O6-H30 -3°; C1-C2-C7-C8 61°; C10-C11-C12-O13 75° | 11.5
- 3: C1-C2-B4-O5 148°; C2-B4-O5-H29 0°; C2-B4-O6-H30 179°; C1-C2-C7-C8 175°; C10-C11-C12-O13 47° | 24.9
- 4: C1-C2-B4-O5 165°; C2-B4-O5-H29 1°; C2-B4-O6-H30 2°; C1-C2-C7-C8 -162°; C10-C11-C12-O13 41° | 26.5
- 5: C1-C2-B4-O5 50°; C2-B4-O5-H29 179°; C2-B4-O6-H30 -179°; C1-C2-C7-C8 -42°; C10-C11-C12-O13 100° | 35.0

## CC(C)(B(O)O)[C@@H]1CCC[C@H](C(=O)NCc2nnns2)CN1

- 1: C1-C2-B4-O5 -99°; C2-B4-O5-H29 -1°; C2-B4-O6-H30 -177°; C1-C2-C7-C8 -174°; C10-C11-C12-O13 74°; hydrogen bond O5-H···N22 1.99 Å; hydrogen bond N14-H···N22 2.16 Å | 0.0
- 2: C1-C2-B4-O5 84°; C2-B4-O5-H29 5°; C2-B4-O6-H30 176°; C1-C2-C7-C8 -58°; C10-C11-C12-O13 86°; hydrogen bond N14-H···N22 2.05 Å | 7.0
- 3: C1-C2-B4-O5 95°; C2-B4-O5-H29 -175°; C2-B4-O6-H30 176°; C1-C2-C7-C8 -53°; C10-C11-C12-O13 74°; hydrogen bond N14-H···N22 2.04 Å | 17.7
- 4: C1-C2-B4-O5 -105°; C2-B4-O5-H29 176°; C2-B4-O6-H30 -177°; C1-C2-C7-C8 -56°; C10-C11-C12-O13 89°; hydrogen bond N14-H···N22 2.06 Å | 18.6
- 5: C1-C2-B4-O5 -90°; C2-B4-O5-H29 -4°; C2-B4-O6-H30 4°; C1-C2-C7-C8 -177°; C10-C11-C12-O13 90°; hydrogen bond O5-H···N22 1.91 Å; hydrogen bond N14-H···N22 2.19 Å | 22.7

## CC(=O)Oc1cc(C(C)(C)C)c(C2CC2)o1

- 1: C1-C2-O4-C5 180°; C2-O4-C5-C6 -2°; C6-C7-C8-C9 -175°; C7-C12-C13-C14 81° | 0.0
- 2: C1-C2-O4-C5 -178°; C2-O4-C5-C6 -107°; C6-C7-C8-C9 82°; C7-C12-C13-C14 141° | 0.7
- 3: C1-C2-O4-C5 -3°; C2-O4-C5-C6 105°; C6-C7-C8-C9 120°; C7-C12-C13-C14 141° | 9.3
- 4: C1-C2-O4-C5 -3°; C2-O4-C5-C6 108°; C6-C7-C8-C9 94°; C7-C12-C13-C14 77° | 12.0